Heats of reaction (computed, gas phase, 298.15 K, ±3 kJ/mol):

reaction: ΔH (kJ/mol) | Gibbs energy of reaction (kJ/mol)
NC(=O)COCc1ccccc1 + C = COCC(N)=O + Cc1ccccc1: 18.7 | 4.3
NC(=O)COCc1ccccc1 + ClCl = NC(=O)COCc1cccc(Cl)c1 + Cl: -122.1 | -119.0
NC(=O)COCc1ccccc1 + O[N+](=O)[O-] = NC(=O)COCc1ccccc1[N+](=O)[O-] + O: -119.1 | -109.1
NC(=O)COCc1ccccc1 + O = N + O=C(O)COCc1ccccc1: 15.6 | 17.3